# Hydration of the carbonyl group with O by substituent (computed, gas phase, 298.15 K, ±0.6 kcal/mol)

substituent	molecule	product	reaction enthalpy (kcal/mol)
hydroxy	COC(=O)CC(=O)CO	COC(=O)CC(O)(O)CO	-10.4
methylthio	COC(=O)CC(=O)CSC	COC(=O)CC(O)(O)CSC	-10.2
carbamoyl	COC(=O)CC(=O)CC(N)=O	COC(=O)CC(O)(O)CC(N)=O	-11.4
trifluoromethyl	COC(=O)CC(=O)CC(F)(F)F	COC(=O)CC(O)(O)CC(F)(F)F	-9.0
acetamido	COC(=O)CC(=O)CNC(C)=O	COC(=O)CC(O)(O)CNC(C)=O	-10.9
tert-butyl	COC(=O)CC(=O)CC(C)(C)C	COC(=O)CC(O)(O)CC(C)(C)C	-6.8
fluoro	COC(=O)CC(=O)CF	COC(=O)CC(O)(O)CF	-9.9
ethynyl	C#CCC(=O)CC(=O)OC	C#CCC(O)(O)CC(=O)OC	-9.6
chloro	COC(=O)CC(=O)CCl	COC(=O)CC(O)(O)CCl	-10.4
acetoxy	COC(=O)CC(=O)COC(C)=O	COC(=O)CC(O)(O)COC(C)=O	-10.5
H	COC(=O)CC(C)=O	COC(=O)CC(C)(O)O	-9.6
amino	COC(=O)CC(=O)CN	COC(=O)CC(O)(O)CN	-11.8